Reaction thermochemistry (calculated, gas phase, 298.15 K, from a machine-learned potential, ±3 kJ/mol):

reaction: reaction enthalpy (kJ/mol)
- COc1cscc1C(C)=O + C = CC=O + COc1cscc1C: 38
- COc1cscc1C(C)=O + ClCl = COc1c(C(C)=O)csc1Cl + Cl: -91
- COc1cscc1C(C)=O + O = COc1cscc1C(C)(O)O: -13
- COc1cscc1C(C)=O + CN = CN=C(C)c1cscc1OC + O: 3
- COc1cscc1C(C)=O + O[N+](=O)[O-] = COc1c(C(C)=O)csc1[N+](=O)[O-] + O: -88
- COc1cscc1C(C)=O + ClCl = COc1cscc1C(=O)CCl + Cl: -103
- COc1cscc1C(C)=O + ClCl = CC(=O)c1cscc1OCCl + Cl: -123
- COc1cscc1C(C)=O + C#N = COc1cscc1C(C)(O)C#N: -39
- OCC=NCC(F)(F)F + ClCl = OC(Cl)C=NCC(F)(F)F + Cl: -134
- OCC=NCC(F)(F)F + [H][H] = OCCNCC(F)(F)F: -90
- OCC=NCC(F)(F)F + C = CCN=CCO + FC(F)F: 26
- OCC=NCC(F)(F)F = O=CC=NCC(F)(F)F + [H][H]: 88
- OCC=NCC(F)(F)F + ClCl = OCC=NC(Cl)C(F)(F)F + Cl: -113
- OCC=NCC(F)(F)F + C = CC(F)(F)F + CN=CCO: -1
- CC(=O)N=CC(N)=O + O = CC(=O)N=CC(=O)O + N: 21
- CC(=O)N=CC(N)=O + [H][H] = CC(=O)NCC(N)=O: -151
- CC(=O)N=CC(N)=O + C = C=NC(C)=O + CC(N)=O: 28
- CC(=O)N=CC(N)=O + ClCl = NC(=O)C=NC(=O)CCl + Cl: -99
- NCc1cccc(C(=O)NCCl)c1 + ClCl = NCc1cc(Cl)cc(C(=O)NCCl)c1 + Cl: -121
- NCc1cccc(C(=O)NCCl)c1 + O[N+](=O)[O-] = NCc1cccc(C(=O)NCCl)c1[N+](=O)[O-] + O: -101
- NCc1cccc(C(=O)NCCl)c1 + C = Cc1cccc(CN)c1 + O=CNCCl: 43
- NCc1cccc(C(=O)NCCl)c1 + O = NCCl + NCc1cccc(C(=O)O)c1: 4
- NCc1cccc(C(=O)NCCl)c1 + ClCl = NCc1cccc(C(=O)NC(Cl)Cl)c1 + Cl: -109
- NCc1cccc(C(=O)NCCl)c1 + O = NCc1cccc(C(=O)NCO)c1 + Cl: 3
- NCc1cccc(C(=O)NCCl)c1 + ClCl = NCc1ccc(Cl)c(C(=O)NCCl)c1 + Cl: -104
- NCc1cccc(C(=O)NCCl)c1 + ClCl = NC(Cl)c1cccc(C(=O)NCCl)c1 + Cl: -141